A relaxed molecule: calculated positions (Å); atoms in the order of the SMILES, hydrogens last

C[C@H](CCF)OC(=O)Cc1ccco1

Positions:
C1 -0.916 1.766 -2.644
C2 -1.050 0.778 -1.508
C3 -2.189 1.114 -0.567
C4 -2.343 0.117 0.555
F5 -2.657 -1.133 0.027
O6 0.145 0.805 -0.689
C7 1.179 0.066 -1.115
O8 1.207 -0.535 -2.156
C9 2.290 0.062 -0.087
C10 1.924 -0.770 1.092
C11 2.144 -2.072 1.402
C12 1.497 -2.303 2.658
C13 0.936 -1.124 3.011
O14 1.182 -0.173 2.068
H15 -1.824 1.761 -3.246
H16 -0.762 2.772 -2.255
H17 -0.078 1.498 -3.285
H18 -1.161 -0.235 -1.895
H19 -2.016 2.101 -0.133
H20 -3.115 1.161 -1.140
H21 -3.153 0.401 1.224
H22 -1.419 0.011 1.121
H23 2.490 1.084 0.233
H24 3.174 -0.353 -0.562
H25 2.695 -2.778 0.806
H26 1.459 -3.219 3.219
H27 0.361 -0.802 3.860

Double bond: C7=O8
Aromatic bonds: C10:C11, C10:O14, C11:C12, C12:C13, C13:O14

C2 [C@H]: H18, C3, O6 anticlockwise seen from C1